Electron affinities of radicals (calculated, isolated molecules, 298.15 K, ±2 kJ/mol):

radical: anion, electron affinity (kJ/mol)
CC(=O)CN[CH]C(N)=O: CC(=O)CN[CH-]C(N)=O, 125
CC(=O)[CH]NCF: CC(=O)[CH-]NCF, 131
CC(=O)[CH]NCC(C)=O: CC(=O)[CH-]NCC(C)=O, 132
CC(=O)[CH]NCC(F)(F)F: CC(=O)[CH-]NCC(F)(F)F, 146
CC(=O)C[N]CC(C)=O: CC(=O)C[N-]CC(C)=O, 168
CC(=O)C[N]CC(F)(F)F: CC(=O)C[N-]CC(F)(F)F, 177
CC(=O)C[N]CC(N)=O: CC(=O)C[N-]CC(N)=O, 180
CC(=O)[CH]NCC(N)=O: CC(=O)[CH-]NCC(N)=O, 186
[CH2]C(=O)CNCF: [CH2-]C(=O)CNCF, 206
[CH2]C(=O)CNCC(C)=O: [CH2-]C(=O)CNCC(C)=O, 222
[CH2]C(=O)CNCC(F)(F)F: [CH2-]C(=O)CNCC(F)(F)F, 227
[CH2]C(=O)CNCC(N)=O: [CH2-]C(=O)CNCC(N)=O, 237
CC(=O)CNCC([NH])=O: CC(=O)CNCC([NH-])=O, 312